Calculated enthalpies of isomers of C8H15NO2S (isolated molecules, 298.15 K, ±0.9 kJ/mol):

| isomer | ΔH relative to the lowest isomer listed (kJ/mol) |
| --- | --- |
| C[S@@](=O)[C@H]1CC[C@H](C(N)=O)CC1 | 0 |
| C[S@@](=O)[C@H]1CC[C@@H](C(N)=O)CC1 | 3 |